Reaction energies (computed, isolated molecules, 298.15 K, ±0.6 kcal/mol)

reaction: type, heat of reaction (kcal/mol), Gibbs energy of reaction (kcal/mol), log10 K
FC(F)(F)C=CCS + Br ⇌ FC(F)(F)C(Br)CCS: addition of hydrogen bromide to the C=C bond, -15.5, -4.0, 3.0
FC(F)(F)C=CCS + Cl ⇌ FC(F)(F)C(Cl)CCS: addition of hydrogen chloride to the C=C bond, -13.7, -2.4, 1.8
NC(=O)C=CCS + O ⇌ N + O=C(O)C=CCS: hydrolysis of the C(=O)-N bond, 0.6, 1.6, -1.1
NC(=O)C=CCS + [H][H] ⇌ NC(=O)CCCS: hydrogenation of the C=C bond, -28.3, -18.3, 13.4
O=C(O)C=CCS + C=CC=C ⇌ O=C(O)C1CC=CCC1CS: Diels-Alder reaction with 1,3-butadiene, -38.7, -23.3, 17.1
O=C(O)C=CCS + BrBr ⇌ O=C(O)C(Br)C(Br)CS: addition of bromine to the C=C bond, -22.2, -10.1, 7.4